## Computed reaction enthalpies from bond strengths (isolated molecules, 298.15 K, bond dissociation enthalpies in kJ/mol, ±3 kJ/mol)

C#Cc1cccc(NC(=O)CC=O)c1 + Cl → O=CCC(=O)Nc1cccc(Cl)c1 + C#C
Broken: C-C in C#Cc1cccc(NC(=O)CC=O)c1 583.7, Cl-H in Cl 431.1
Formed: C-Cl in O=CCC(=O)Nc1cccc(Cl)c1 404.6, C-H in C#C 557.2
ΔH = 1014.8 - 961.8 = 53.0 kJ/mol

C#Cc1cccc(NC(=O)CN)c1 + ClCl → C#Cc1cccc(NC(=O)CCl)c1 + NCl
Broken: C-N in C#Cc1cccc(NC(=O)CN)c1 354.3, Cl-Cl in ClCl 242.0
Formed: C-Cl in C#Cc1cccc(NC(=O)CCl)c1 333.5, N-Cl in NCl 256.4
ΔH = 596.3 - 589.9 = 6.4 kJ/mol